Reaction enthalpies from bond strengths (calculated, gas phase, 298.15 K, bond dissociation enthalpies in kJ/mol, ±2 kJ/mol):

CC(S)CCC1CC1 + hydrogen sulfide (S) → CC(S)CS + methylcyclopropane (CC1CC1)
Broken: C-C in CC(S)CCC1CC1 358.0, S-H in hydrogen sulfide (S) 380.5
Formed: C-S in CC(S)CS 310.8, C-H in methylcyclopropane (CC1CC1) 412.2
ΔH = 738.5 - 723.0 = 15.5 kJ/mol